Bonds broken and formed, computed (isolated molecules, 298.15 K, bond dissociation enthalpies in kcal/mol, from a machine-learned potential, ±0.5 kcal/mol):

NC(=O)c1cc(Br)no1 + CCl → CC(=O)c1cc(Br)no1 + NCl: ΔH 36.6 kcal/mol
  broken: C-N in NC(=O)c1cc(Br)no1 103.5, C-Cl in CCl 83.6
  formed: C-C in CC(=O)c1cc(Br)no1 89.2, N-Cl in NCl 61.3

NC(=O)c1cc(C(F)(F)F)no1 + C → CC(F)(F)F + NC(=O)c1ccno1: ΔH -5.9 kcal/mol
  broken: C-C in NC(=O)c1cc(C(F)(F)F)no1 109.8, C-H in C 104.7
  formed: C-C in CC(F)(F)F 102.9, C-H in NC(=O)c1ccno1 117.5

NC(=O)c1ccno1 + O → NC(=O)O + c1cnoc1: ΔH -2.2 kcal/mol
  broken: C-C in NC(=O)c1ccno1 107.3, O-H in O 118.6
  formed: C-O in NC(=O)O 109.2, C-H in c1cnoc1 118.9